## Proton affinities of SN1CCN(Cc2ccccc2)CC1 (computed, gas phase, 298.15 K, from a machine-learned potential, ±0.6 kcal/mol)

| ion formed | atom | proton affinity (kcal/mol) |
| --- | --- | --- |
| SN1CC[NH+](Cc2ccccc2)CC1 | N | 230.2 |
| S[NH+]1CCN(Cc2ccccc2)CC1 | N | 217.4 |
| [SH2+]N1CCN(Cc2ccccc2)CC1 | S | 193.6 |